Calculated electron affinities of radicals (gas phase, 298.15 K, ±3 kJ/mol)

radical: anion | electron affinity (kJ/mol)
CC(C)(C)CC=Cc1cccc(C[NH])c1: CC(C)(C)CC=Cc1cccc(C[NH-])c1 | 105